# Computed bonds broken and formed (gas phase, 298.15 K, bond dissociation enthalpies in kJ/mol, from a machine-learned potential, ±2 kJ/mol)

[SiH3]CCC(Cl)c1ccncc1 + hydrogen peroxide, OO -> OC(Cl)CC[SiH3] + Oc1ccncc1; broken C-C in [SiH3]CCC(Cl)c1ccncc1 417.8, O-O in hydrogen peroxide, OO 209.5; formed C-O in OC(Cl)CC[SiH3] 403.8, C-O in Oc1ccncc1 470.1; ΔH 627.3 - 873.9 = -246.6 kJ/mol